# Proton affinities (calculated, gas phase, 298.15 K, from a machine-learned potential, ±0.4 kcal/mol)

## N=C=NCc1ccncc1

| ion formed | atom | proton affinity (kcal/mol) |
| --- | --- | --- |
| N=C=NCc1cc[nH+]cc1 | N | 226.6 |
| [NH2+]=C=NCc1ccncc1 | N | 207.1 |
| N=C=[NH+]Cc1ccncc1 | N | 201.1 |

## C#CCN=C=O

| ion formed | atom | proton affinity (kcal/mol) |
| --- | --- | --- |
| C#CC[NH+]=C=O | N | 183.5 |
| C#CCN=C=[OH+] | O | 171.3 |

## C=C(C)CN=C=O

| ion formed | atom | proton affinity (kcal/mol) |
| --- | --- | --- |
| C=C(C)C[NH+]=C=O | N | 188.3 |
| C=C(C)CN=C=[OH+] | O | 176.1 |

## CC(=O)CCN=C=O

| ion formed | atom | proton affinity (kcal/mol) |
| --- | --- | --- |
| CC(=[OH+])CCN=C=O | O | 200.9 |
| CC(=O)CCN=C=[OH+] | O | 180.0 |